Conformers, calculated (isolated molecules, atoms numbered as in the SMILES, hydrogens last, machine-learned potential, ±0.1 kcal/mol)

C=C([SiH3])CO/C=C\C1CC1:

| conformer | shape | energy above the lowest (kcal/mol) |
| --- | --- | --- |
| 1 | C1-C2-C4-O5 137°; C2-C4-O5-C6 -70°; C4-O5-C6-C7 156°; C6-C7-C8-C9 144° | 0.00 |
| 2 | C1-C2-C4-O5 -136°; C2-C4-O5-C6 69°; C4-O5-C6-C7 -177°; C6-C7-C8-C9 -144° | 0.31 |
| 3 | C1-C2-C4-O5 -2°; C2-C4-O5-C6 -78°; C4-O5-C6-C7 171°; C6-C7-C8-C9 40° | 1.97 |
| 4 | C1-C2-C4-O5 -139°; C2-C4-O5-C6 -168°; C4-O5-C6-C7 -160°; C6-C7-C8-C9 35° | 1.99 |
| 5 | C1-C2-C4-O5 -1°; C2-C4-O5-C6 -178°; C4-O5-C6-C7 -171°; C6-C7-C8-C9 35° | 2.24 |

C=C([SiH3])CO/C=C/C1CCC1:

| conformer | shape | energy above the lowest (kcal/mol) |
| --- | --- | --- |
| 1 | C1-C2-C4-O5 -140°; C2-C4-O5-C6 -176°; C4-O5-C6-C7 -1°; C6-C7-C8-C9 129° | 0.00 |
| 2 | C1-C2-C4-O5 1°; C2-C4-O5-C6 -178°; C4-O5-C6-C7 -1°; C6-C7-C8-C9 128° | 0.35 |
| 3 | C1-C2-C4-O5 -5°; C2-C4-O5-C6 -82°; C4-O5-C6-C7 7°; C6-C7-C8-C9 129° | 0.68 |
| 4 | C1-C2-C4-O5 -5°; C2-C4-O5-C6 -82°; C4-O5-C6-C7 7°; C6-C7-C8-C9 9° | 1.56 |

C=C([SiH3])CO/C=C\C1CCC1:

| conformer | shape | energy above the lowest (kcal/mol) |
| --- | --- | --- |
| 1 | C1-C2-C4-O5 -135°; C2-C4-O5-C6 71°; C4-O5-C6-C7 -156°; C6-C7-C8-C9 -127° | 0.00 |
| 2 | C1-C2-C4-O5 4°; C2-C4-O5-C6 79°; C4-O5-C6-C7 -164°; C6-C7-C8-C9 -126° | 0.65 |
| 3 | C1-C2-C4-O5 1°; C2-C4-O5-C6 -177°; C4-O5-C6-C7 -168°; C6-C7-C8-C9 130° | 1.29 |
| 4 | C1-C2-C4-O5 0°; C2-C4-O5-C6 177°; C4-O5-C6-C7 168°; C6-C7-C8-C9 -53° | 2.14 |
| 5 | C1-C2-C4-O5 2°; C2-C4-O5-C6 -177°; C4-O5-C6-C7 -166°; C6-C7-C8-C9 167° | 2.31 |

C=C([SiH3])CO/C=C/C=O:

| conformer | shape | energy above the lowest (kcal/mol) |
| --- | --- | --- |
| 1 | C1-C2-C4-O5 -137°; C2-C4-O5-C6 -178°; C4-O5-C6-C7 -1°; C6-C7-C8-O9 -180° | 0.00 |
| 2 | C1-C2-C4-O5 0°; C2-C4-O5-C6 180°; C4-O5-C6-C7 0°; C6-C7-C8-O9 180° | 0.30 |
| 3 | C1-C2-C4-O5 -7°; C2-C4-O5-C6 -80°; C4-O5-C6-C7 4°; C6-C7-C8-O9 -180° | 0.52 |
| 4 | C1-C2-C4-O5 0°; C2-C4-O5-C6 180°; C4-O5-C6-C7 0°; C6-C7-C8-O9 0° | 2.09 |
| 5 | C1-C2-C4-O5 -7°; C2-C4-O5-C6 -81°; C4-O5-C6-C7 4°; C6-C7-C8-O9 0° | 2.31 |

19
C=C([SiH3])CO/C=C/C=O conformer 1, 0.00 kcal/mol
C 0.28 0.35 2.93
C 0.62 -0.15 1.73
Si 1.89 -1.52 1.58
C 0.01 0.42 0.49
O -0.32 -0.67 -0.37
C -0.83 -0.36 -1.56
C -1.09 0.87 -2.06
C -1.65 0.96 -3.40
O -1.93 2.00 -3.96
H 0.74 -0.01 3.84
H -0.47 1.13 3.03
H 2.51 -1.70 2.91
H 1.27 -2.78 1.15
H 2.91 -1.13 0.59
H -0.89 1.00 0.71
H 0.73 1.06 -0.03
H -1.04 -1.25 -2.15
H -0.90 1.79 -1.52
H -1.83 -0.01 -3.90

19
C=C([SiH3])CO/C=C/C=O conformer 2, 0.30 kcal/mol
C 1.61 2.04 0.55
C 0.33 1.71 0.41
Si -1.01 2.99 0.65
C -0.10 0.31 0.06
O 1.03 -0.54 -0.08
C 0.78 -1.81 -0.38
C -0.41 -2.40 -0.58
C -0.44 -3.82 -0.91
O -1.45 -4.46 -1.11
H 2.41 1.32 0.42
H 1.89 3.05 0.80
H -1.81 3.13 -0.58
H -1.92 2.58 1.73
H -0.37 4.27 0.99
H -0.66 0.31 -0.88
H -0.76 -0.09 0.84
H 1.70 -2.38 -0.46
H -1.36 -1.89 -0.52
H 0.55 -4.31 -0.96

19
C=C([SiH3])CO/C=C/C=O conformer 3, 0.52 kcal/mol
C -1.29 1.12 0.85
C 0.05 1.14 0.79
Si 1.05 1.29 2.35
C 0.79 1.04 -0.51
O -0.04 0.77 -1.64
C -0.42 -0.50 -1.84
C -0.18 -1.57 -1.07
C -0.68 -2.86 -1.51
O -0.53 -3.90 -0.91
H -1.90 1.02 -0.04
H -1.81 1.21 1.79
H 0.14 1.49 3.49
H 1.99 2.42 2.25
H 1.85 0.06 2.56
H 1.57 0.27 -0.46
H 1.27 1.99 -0.74
H -0.98 -0.60 -2.76
H 0.35 -1.53 -0.12
H -1.23 -2.85 -2.47

19
C=C([SiH3])CO/C=C/C=O conformer 4, 2.09 kcal/mol
C -2.44 0.47 -0.95
C -1.18 0.90 -1.00
Si -0.73 2.37 -2.06
C -0.08 0.25 -0.21
O -0.59 -0.85 0.53
C 0.29 -1.53 1.27
C 1.61 -1.29 1.41
C 2.39 -2.17 2.29
O 1.95 -3.11 2.91
H -2.73 -0.38 -0.35
H -3.21 0.96 -1.53
H -1.94 2.85 -2.73
H 0.29 1.98 -3.06
H -0.15 3.44 -1.22
H 0.37 0.97 0.48
H 0.71 -0.10 -0.88
H -0.17 -2.35 1.80
H 2.12 -0.49 0.91
H 3.47 -1.92 2.36

C=C([SiH3])CO/C=C\C=O:

| conformer | shape | energy above the lowest (kcal/mol) |
| --- | --- | --- |
| 1 | C1-C2-C4-O5 -133°; C2-C4-O5-C6 72°; C4-O5-C6-C7 -167°; C6-C7-C8-O9 -179° | 0.00 |
| 2 | C1-C2-C4-O5 -133°; C2-C4-O5-C6 70°; C4-O5-C6-C7 -177°; C6-C7-C8-O9 -179° | 0.07 |
| 3 | C1-C2-C4-O5 -4°; C2-C4-O5-C6 -79°; C4-O5-C6-C7 175°; C6-C7-C8-O9 180° | 0.27 |
| 4 | C1-C2-C4-O5 -2°; C2-C4-O5-C6 177°; C4-O5-C6-C7 174°; C6-C7-C8-O9 179° | 1.09 |

19
C=C([SiH3])CO/C=C\C=O conformer 1, 0.00 kcal/mol
C 1.77 1.91 0.74
C 1.39 0.65 0.52
Si 0.97 -0.51 1.93
C 1.28 0.13 -0.88
O 0.04 -0.57 -1.09
C -1.04 0.23 -1.14
C -2.29 -0.25 -1.07
C -2.60 -1.66 -0.87
O -3.73 -2.10 -0.83
H 2.00 2.59 -0.08
H 1.89 2.30 1.74
H 1.76 -1.75 1.80
H -0.46 -0.85 1.92
H 1.31 0.17 3.19
H 2.05 -0.62 -1.09
H 1.37 0.94 -1.62
H -0.84 1.29 -1.25
H -3.12 0.44 -1.17
H -1.74 -2.33 -0.75

19
C=C([SiH3])CO/C=C\C=O conformer 2, 0.07 kcal/mol
C -2.27 0.31 1.50
C -1.44 0.63 0.50
Si -0.42 2.20 0.54
C -1.31 -0.28 -0.69
O 0.06 -0.52 -1.03
C 0.73 -1.27 -0.14
C 2.04 -1.55 -0.27
C 2.86 -1.06 -1.37
O 4.03 -1.34 -1.50
H -2.85 -0.61 1.48
H -2.41 0.96 2.35
H 1.01 1.89 0.66
H -0.64 2.96 -0.70
H -0.86 2.99 1.71
H -1.82 -1.23 -0.52
H -1.73 0.19 -1.58
H 0.15 -1.65 0.70
H 2.51 -2.18 0.47
H 2.35 -0.42 -2.11

19
C=C([SiH3])CO/C=C\C=O conformer 3, 0.27 kcal/mol
C 0.08 -0.11 1.74
C -0.72 0.71 1.06
Si -1.49 2.19 1.90
C -1.04 0.48 -0.39
O -0.34 -0.61 -0.97
C 0.94 -0.35 -1.31
C 1.78 -1.29 -1.78
C 1.40 -2.69 -1.94
O 2.16 -3.53 -2.37
H 0.54 -0.98 1.28
H 0.30 0.06 2.79
H -2.97 2.10 1.85
H -1.04 2.21 3.30
H -1.09 3.43 1.21
H -2.10 0.25 -0.52
H -0.84 1.39 -0.97
H 1.26 0.69 -1.19
H 2.78 -1.00 -2.05
H 0.37 -2.95 -1.65

19
C=C([SiH3])CO/C=C\C=O conformer 4, 1.09 kcal/mol
C 0.63 -1.89 -0.67
C -0.31 -1.08 -1.17
Si -1.32 -1.62 -2.64
C -0.59 0.27 -0.59
O 0.23 0.51 0.55
C 0.10 1.73 1.10
C 0.71 2.08 2.24
C 1.55 1.18 3.01
O 2.11 1.50 4.04
H 1.22 -1.60 0.19
H 0.81 -2.86 -1.11
H -0.88 -2.96 -3.04
H -2.76 -1.64 -2.29
H -1.15 -0.67 -3.76
H -1.64 0.34 -0.29
H -0.40 1.05 -1.34
H -0.53 2.42 0.55
H 0.57 3.09 2.61
H 1.65 0.15 2.62

C=C([SiH3])CO/C=C/P(C)C:

| conformer | shape | energy above the lowest (kcal/mol) |
| --- | --- | --- |
| 1 | C1-C2-C4-O5 -139°; C2-C4-O5-C6 -178°; C4-O5-C6-C7 -1°; C6-C7-P8-C9 130° | 0.00 |
| 2 | C1-C2-C4-O5 0°; C2-C4-O5-C6 179°; C4-O5-C6-C7 0°; C6-C7-P8-C9 -130° | 0.29 |
| 3 | C1-C2-C4-O5 -7°; C2-C4-O5-C6 -80°; C4-O5-C6-C7 4°; C6-C7-P8-C9 -130° | 0.43 |
| 4 | C1-C2-C4-O5 -5°; C2-C4-O5-C6 -80°; C4-O5-C6-C7 4°; C6-C7-P8-C9 130° | 0.44 |
| 5 | C1-C2-C4-O5 0°; C2-C4-O5-C6 180°; C4-O5-C6-C7 0°; C6-C7-P8-C9 -51° | 3.69 |